## Calculated electron affinities of radicals (isolated molecules, 298.15 K, ±0.02 eV)

radical: anion | electron affinity (eV)
CC[C](C#N)CCCO: CC[C-](C#N)CCCO | 1.406
CCC(C#N)CCC[O]: CCC(C#N)CCC[O-] | 2.377
C=C(C)C(C[O])CCO: C=C(C)C(C[O-])CCO | 2.840
C=C(C)C(CO)CC[O]: C=C(C)C(CO)CC[O-] | 2.813
CO[C]1CC1=O: CO[C-]1CC1=O | 1.582
[NH]C1CCC(=O)C(N)C1: [NH-]C1CCC(=O)C(N)C1 | 1.351
NC1C[CH]C(=O)C(N)C1: NC1C[CH-]C(=O)C(N)C1 | 1.893
N[C]1CC(N)CCC1=O: N[C-]1CC(N)CCC1=O | 1.096
[NH]C1CC(N)CCC1=O: [NH-]C1CC(N)CCC1=O | 1.404
CC(C)CC(CN)C[O]: CC(C)CC(CN)C[O-] | 2.130